Bond lengths and angles, computed (gas phase, atoms numbered as in the SMILES, hydrogens last)

O=C1O[C@H](CO)C[C@H]1Cc1ccccc1:

bond	length (Å)
O1=C2	1.197
C2-O3	1.354
O3-C4	1.445
C4-C5	1.513
C5-O6	1.412
C4-C7	1.528
C7-C8	1.526
C8-C9	1.540
C9-C10	1.505
C10:C11	1.395
C11:C12	1.391
C12:C13	1.390
C13:C14	1.391
C14:C15	1.390
C8-C2	1.519
C15:C10	1.397

angle	value (degrees)
O1-C2-O3	122.2
O1-C2-C8	127.5
O3-C2-C8	110.3
C2-O3-C4	111.1
O3-C4-C5	107.1
O3-C4-C7	105.5
C5-C4-C7	114.9
C4-C5-O6	112.1
C4-C7-C8	103.9
C7-C8-C9	115.4
C7-C8-C2	103.2
C9-C8-C2	109.9
C8-C9-C10	113.2
C9-C10-C11	120.8

O=C1O[C@H](CO)C[C@@H]1Cc1ccccc1:

bond	length (Å)
O1=C2	1.197
C2-O3	1.356
O3-C4	1.445
C4-C5	1.513
C5-O6	1.410
C4-C7	1.524
C7-C8	1.523
C8-C9	1.532
C9-C10	1.506
C10:C11	1.395
C11:C12	1.390
C12:C13	1.390
C13:C14	1.391
C14:C15	1.391
C8-C2	1.519
C15:C10	1.396

angle	value (degrees)
O1-C2-O3	122.2
O1-C2-C8	128.0
O3-C2-C8	109.8
C2-O3-C4	110.8
O3-C4-C5	107.1
O3-C4-C7	105.2
C5-C4-C7	115.3
C4-C5-O6	112.2
C4-C7-C8	103.0
C7-C8-C9	117.4
C7-C8-C2	102.8
C9-C8-C2	112.4
C8-C9-C10	113.7
C9-C10-C11	120.4